Electron affinities of radicals, calculated (isolated molecules, 298.15 K, from a machine-learned potential, ±2 kJ/mol)

{"radical": "[C]#Cc1nccc(C(=O)O)n1", "anion": "[C-]#Cc1nccc(C(=O)O)n1", "electron_affinity_kj_per_mol": 387}
{"radical": "C#Cc1nccc(C([O])=O)n1", "anion": "C#Cc1nccc(C(=O)[O-])n1", "electron_affinity_kj_per_mol": 386}
{"radical": "[C]#Cc1nccc(C(C)(C)C)n1", "anion": "[C-]#Cc1nccc(C(C)(C)C)n1", "electron_affinity_kj_per_mol": 334}
{"radical": "[C]#Cc1nccc(C(F)(F)F)n1", "anion": "[C-]#Cc1nccc(C(F)(F)F)n1", "electron_affinity_kj_per_mol": 367}